# Enthalpies of homolysis of N#CCNC(=O)C(N)Cc1ccccc1 (computed, isolated molecules, 298.15 K, ±0.6 kcal/mol)

| bond | radicals formed | enthalpy of homolysis (kcal/mol) |
| --- | --- | --- |
| C-C | N#CCNC(=O)[CH]N + [CH2]c1ccccc1 | 67.9 |
| C-H | N#C[CH]NC(=O)C(N)Cc1ccccc1 + [H] | 84.7 |
| C-N | N#CCNC(=O)[CH]Cc1ccccc1 + [NH2] | 85.1 |
| C-H | N#CCNC(=O)[C](N)Cc1ccccc1 + [H] | 86.0 |
| C-C | N#CCN[C]=O + N[CH]Cc1ccccc1 | 86.6 |
| C-N | [CH2]C#N + [NH]C(=O)C(N)Cc1ccccc1 | 89.7 |
| C-H | N#CCNC(=O)C(N)[CH]c1ccccc1 + [H] | 91.7 |
| C-N | N#CC[NH] + NC([C]=O)Cc1ccccc1 | 100.0 |
| N-H | N#CCNC(=O)C([NH])Cc1ccccc1 + [H] | 101.5 |
| C-C | [CH2]C(N)C(=O)NCC#N + [c]1ccccc1 | 105.8 |
| C-C | [C]#N + [CH2]NC(=O)C(N)Cc1ccccc1 | 110.6 |
| N-H | N#CC[N]C(=O)C(N)Cc1ccccc1 + [H] | 111.3 |
| C-H | N#CCNC(=O)C(N)Cc1[c]cccc1 + [H] | 112.9 |
| C-H | N#CCNC(=O)C(N)Cc1cc[c]cc1 + [H] | 112.9 |
| C-H | N#CCNC(=O)C(N)Cc1c[c]ccc1 + [H] | 113.1 |